## Calculated bond dissociation enthalpy by substituent (gas phase, 298.15 K, machine-learned potential, ±0.6 kcal/mol)

| substituent | molecule | product | bond dissociation enthalpy (kcal/mol) |
| --- | --- | --- | --- |
| isopropyl | CC(C)c1cc(-c2ccccc2)ccn1 | CC(C)c1cc(-c2ccccc2)c[c]n1 + [H] | 106.9 |
| H | c1ccc(-c2ccncc2)cc1 | [c]1cc(-c2ccccc2)ccn1 + [H] | 107.4 |
| ethynyl | C#Cc1cc(-c2ccccc2)ccn1 | C#Cc1cc(-c2ccccc2)c[c]n1 + [H] | 107.5 |
| acetamido | CC(=O)Nc1cc(-c2ccccc2)ccn1 | CC(=O)Nc1cc(-c2ccccc2)c[c]n1 + [H] | 108.1 |
| methoxy | COc1cc(-c2ccccc2)ccn1 | COc1cc(-c2ccccc2)c[c]n1 + [H] | 108.1 |
| formyl | O=Cc1cc(-c2ccccc2)ccn1 | O=Cc1cc(-c2ccccc2)c[c]n1 + [H] | 108.1 |
| methylsulfonyl | CS(=O)(=O)c1cc(-c2ccccc2)ccn1 | CS(=O)(=O)c1cc(-c2ccccc2)c[c]n1 + [H] | 108.7 |
| fluoro | Fc1cc(-c2ccccc2)ccn1 | Fc1cc(-c2ccccc2)c[c]n1 + [H] | 108.8 |